Computed conformers (isolated molecules, atoms numbered as in the SMILES, hydrogens last, from a machine-learned potential, ±0.004 eV)

**CN[C@H]1CC[C@H](C=O)SC1**

conformer: shape | relative energy (eV)
1: C1-N2-C3-C4 71°; C5-C6-C7-O8 4°; N2 on C3 equatorial; C7 on C6 equatorial | 0.000
2: C1-N2-C3-C4 170°; C5-C6-C7-O8 -16° | 0.069
3: C1-N2-C3-C4 -52°; C5-C6-C7-O8 3°; N2 on C3 equatorial; C7 on C6 equatorial | 0.074
4: C1-N2-C3-C4 59°; C5-C6-C7-O8 -17° | 0.090
5: C1-N2-C3-C4 169°; C5-C6-C7-O8 -13° | 0.124

**CN[C@H]1CC[C@H](CN)[C@@H]1N(C)C**

1: C1-N2-C3-C4 80°; C5-C6-C7-N8 68°; C6-C7-N8-H25 -70°; C6-C9-N10-C11 64° | 0.000
2: C1-N2-C3-C4 80°; C5-C6-C7-N8 63°; C6-C7-N8-H25 65°; C6-C9-N10-C11 -175° | 0.008
3: C1-N2-C3-C4 69°; C5-C6-C7-N8 64°; C6-C7-N8-H25 -177°; C6-C9-N10-C11 63° | 0.018
4: C1-N2-C3-C4 165°; C5-C6-C7-N8 -180°; C6-C7-N8-H25 -170°; C6-C9-N10-C11 -71° | 0.039
5: C1-N2-C3-C4 164°; C5-C6-C7-N8 -179°; C6-C7-N8-H25 61°; C6-C9-N10-C11 -70° | 0.046

**CN[C@H]1CC[C@@H](CN)[C@H]1N(C)C**

1: C1-N2-C3-C4 86°; C5-C6-C7-N8 -74°; C6-C7-N8-H25 -56°; C6-C9-N10-C11 -176°; hydrogen bond N2-H···N10 2.27 Å | 0.000
2: C1-N2-C3-C4 84°; C5-C6-C7-N8 178°; C6-C7-N8-H25 -55°; C6-C9-N10-C11 -179° | 0.038
3: C1-N2-C3-C4 62°; C5-C6-C7-N8 177°; C6-C7-N8-H25 -62°; C6-C9-N10-C11 -61°; hydrogen bond N8-H···N10 2.25 Å | 0.079
4: C1-N2-C3-C4 171°; C5-C6-C7-N8 -75°; C6-C7-N8-H25 179°; C6-C9-N10-C11 -59° | 0.119
5: C1-N2-C3-C4 68°; C5-C6-C7-N8 -64°; C6-C7-N8-H25 -61°; C6-C9-N10-C11 -70° | 0.136

**CN[C@H]1CC[C@@H](CN)[C@@H]1N(C)C**

1: C1-N2-C3-C4 74°; C5-C6-C7-N8 65°; C6-C7-N8-H25 77°; C6-C9-N10-C11 -42° | 0.000
2: C1-N2-C3-C4 168°; C5-C6-C7-N8 -176°; C6-C7-N8-H25 72°; C6-C9-N10-C11 -71° | 0.018
3: C1-N2-C3-C4 66°; C5-C6-C7-N8 -167°; C6-C7-N8-H25 -178°; C6-C9-N10-C11 -74°; hydrogen bond N8-H···N10 2.28 Å | 0.021
4: C1-N2-C3-C4 168°; C5-C6-C7-N8 -64°; C6-C7-N8-H25 -66°; C6-C9-N10-C11 -72° | 0.029
5: C1-N2-C3-C4 169°; C5-C6-C7-N8 -173°; C6-C7-N8-H25 -66°; C6-C9-N10-C11 75° | 0.058